# Geometry and vibrations (computed, isolated molecules, Å, at the energy minimum)

## CS(=O)(=O)C/C=C/C(=O)Cc1ccccc1, C12H14O3S

Harmonic vibrations (cm^-1): 26, 44, 48, 67, 84, 92, 144, 173, 202, 219, 254, 270, 306, 321, 348, 403, 411, 462, 471, 504, 518, 539, 560, 627, 666, 707, 718, 751, 780, 801, 841, 865, 890, 923, 936, 960, 972, 985, 993, 1009, 1011, 1019, 1050, 1091, 1101, 1137, 1171, 1175, 1176, 1202, 1219, 1255, 1284, 1297, 1317, 1329, 1336, 1354, 1366, 1380, 1448, 1457, 1459, 1482, 1489, 1532, 1631, 1650, 1695, 1736, 3057, 3059, 3064, 3121, 3132, 3164, 3169, 3171, 3173, 3177, 3188, 3193, 3199, 3209
Zero-point energy: 626.9 kJ/mol
Entropy at 298.15 K (vibrations below 60 cm^-1 counted as 60): 529.4 J/(mol K)
Rotational constants (GHz): 0.645, 0.379, 0.280

30
CS(=O)(=O)C/C=C/C(=O)Cc1ccccc1 C12H14O3S
H -3.805 1.096 0.845
C 2.746 0.869 0.307
H -3.446 -1.273 1.476
H -0.552 -2.759 -2.177
O 1.065 2.721 -0.416
C 1.790 -1.408 -0.027
C -2.864 -0.830 0.679
C -1.160 -1.040 -1.025
C -0.108 -1.880 -1.713
H -0.159 2.359 2.122
C 1.951 -0.146 -0.435
C -1.917 -1.594 0.009
H -2.460 2.095 -0.982
H 1.442 0.218 -1.318
C 0.900 -2.386 -0.697
H -1.759 -2.629 0.288
O 0.931 -3.555 -0.368
H 2.302 -1.786 0.850
H 0.954 1.081 2.682
C -2.318 1.061 -0.704
C 0.475 1.529 1.816
O 2.505 3.140 1.567
C -3.067 0.502 0.325
H -0.784 0.743 -2.164
H 0.387 -1.295 -2.489
S 1.707 2.250 0.779
C -1.369 0.293 -1.373
H 3.504 1.347 -0.315
H -0.104 0.803 1.249
H 3.212 0.474 1.208

## CS(=O)(=O)C/C=C\C(=O)Cc1ccccc1, C12H14O3S

Harmonic vibrations (cm^-1): 22, 34, 43, 58, 69, 91, 158, 181, 211, 220, 262, 293, 308, 341, 356, 410, 438, 452, 465, 490, 509, 535, 628, 646, 663, 709, 726, 754, 791, 809, 840, 861, 875, 916, 935, 958, 969, 984, 990, 1009, 1013, 1019, 1050, 1052, 1077, 1117, 1166, 1175, 1191, 1200, 1216, 1238, 1260, 1273, 1295, 1332, 1349, 1363, 1375, 1440, 1455, 1460, 1464, 1484, 1488, 1531, 1632, 1649, 1674, 1745, 3058, 3066, 3076, 3134, 3163, 3165, 3171, 3173, 3174, 3177, 3189, 3190, 3198, 3210
Zero-point energy: 627.6 kJ/mol
Entropy at 298.15 K (vibrations below 60 cm^-1 counted as 60): 528.5 J/(mol K)
Rotational constants (GHz): 0.698, 0.351, 0.289

30
CS(=O)(=O)C/C=C\C(=O)Cc1ccccc1 C12H14O3S
H 2.386 -0.594 1.683
H -0.245 -0.857 1.907
C -1.410 -1.664 -0.959
O 0.839 2.387 2.688
O 2.001 -1.713 -0.209
C -0.397 0.217 1.953
C 2.329 1.174 0.433
C 2.018 0.611 -0.742
H -3.243 -2.057 0.080
H -4.190 0.186 -0.371
H -0.991 -2.640 -0.751
C -2.675 -1.333 -0.486
H -2.880 1.832 -1.677
C -1.209 0.517 -1.950
C -3.207 -0.072 -0.739
C 0.738 -1.089 -2.131
H -0.643 1.238 -2.525
H 3.228 0.826 2.347
S 0.980 0.961 2.769
C 2.376 0.488 1.757
H 2.505 2.242 0.457
H 1.028 -0.484 -2.990
O 1.143 0.327 4.044
C -0.667 -0.743 -1.698
C -2.472 0.852 -1.473
H 1.957 1.249 -1.614
H -0.516 0.645 0.961
C 1.658 -0.816 -0.954
H 0.818 -2.144 -2.384
H -1.261 0.453 2.571

## CSCC(=O)/C=C\CC(=O)O, C7H10O3S

Harmonic vibrations (cm^-1): 31, 45, 74, 102, 148, 150, 174, 181, 212, 279, 334, 394, 460, 475, 587, 621, 696, 712, 744, 775, 808, 845, 860, 906, 910, 969, 985, 1012, 1016, 1045, 1120, 1173, 1233, 1247, 1266, 1304, 1308, 1366, 1434, 1446, 1458, 1474, 1488, 1491, 1658, 1710, 1838, 3051, 3074, 3078, 3144, 3147, 3147, 3153, 3170, 3193, 3502
Zero-point energy: 432.0 kJ/mol
Entropy at 298.15 K (vibrations below 60 cm^-1 counted as 60): 459.4 J/(mol K)
Rotational constants (GHz): 2.087, 0.459, 0.419

21
CSCC(=O)/C=C\CC(=O)O C7H10O3S
S 1.875 1.924 1.512
H 0.315 2.627 -0.201
O -2.242 -0.041 -1.467
C 2.179 0.442 0.517
C 0.051 -0.833 1.051
C -1.370 -2.128 -0.619
H -1.274 0.077 -1.413
C 0.848 -0.089 0.061
H -0.568 -2.022 -1.348
O -3.692 -1.664 -1.030
H 1.973 3.183 -0.539
C -2.558 -1.273 -1.059
H 0.308 -0.666 2.089
H 1.011 3.963 0.732
H -1.715 -3.157 -0.599
H 2.688 -0.259 1.174
C 1.229 3.020 0.237
O 0.455 0.153 -1.076
H -1.407 -2.212 1.574
H 2.801 0.678 -0.343
C -0.907 -1.722 0.748

## CSCC(=O)/C=C\CC(C)(C)C, C10H18OS

Harmonic vibrations (cm^-1): 19, 43, 57, 75, 99, 137, 167, 191, 200, 237, 278, 279, 287, 294, 338, 362, 380, 406, 425, 456, 484, 625, 688, 712, 746, 785, 824, 841, 901, 916, 942, 951, 955, 965, 984, 1008, 1016, 1021, 1060, 1090, 1109, 1196, 1227, 1241, 1244, 1273, 1282, 1328, 1346, 1364, 1401, 1403, 1428, 1455, 1457, 1473, 1484, 1485, 1488, 1494, 1494, 1511, 1514, 1525, 1669, 1734, 3022, 3023, 3026, 3030, 3049, 3070, 3096, 3098, 3101, 3103, 3106, 3113, 3128, 3139, 3143, 3145, 3151, 3173
Zero-point energy: 685.4 kJ/mol
Entropy at 298.15 K (vibrations below 60 cm^-1 counted as 60): 509.9 J/(mol K)
Rotational constants (GHz): 1.444, 0.410, 0.387

30
CSCC(=O)/C=C\CC(C)(C)C C10H18OS
H -2.159 -0.567 -1.815
C 0.293 2.763 2.463
H 0.694 -2.019 -1.902
H -0.006 0.152 -2.698
C 1.712 1.370 0.048
H -2.110 -1.034 1.178
S 0.632 3.674 0.946
H 0.867 2.122 -1.808
C -1.163 -0.752 0.716
H 1.272 -1.360 -0.364
H -0.533 -3.794 -0.787
C 0.489 -1.288 -1.115
C 2.110 2.785 0.400
C -0.859 -1.673 -0.463
H 1.110 2.884 3.170
H -1.777 -2.205 -2.359
H 0.078 -3.198 0.761
H -2.924 -1.951 -1.042
H -0.615 3.191 2.882
C -1.993 -1.592 -1.482
H 0.134 1.706 2.262
C 0.988 1.213 -1.233
H -1.240 0.288 0.394
C -0.735 -3.109 0.039
O 1.943 0.464 0.829
H -0.376 -0.817 1.468
C 0.486 0.072 -1.733
H -1.658 -3.428 0.524
H 2.859 2.774 1.189
H 2.482 3.328 -0.468

## CSCC(=O)/C=C\CC(C)C, C9H16OS

Harmonic vibrations (cm^-1): 19, 52, 59, 65, 103, 137, 167, 194, 222, 234, 273, 279, 303, 354, 389, 415, 457, 462, 624, 704, 715, 749, 817, 835, 851, 899, 926, 938, 956, 978, 984, 1008, 1016, 1028, 1107, 1147, 1159, 1200, 1226, 1243, 1254, 1292, 1308, 1364, 1370, 1379, 1406, 1422, 1455, 1458, 1473, 1487, 1489, 1496, 1500, 1510, 1518, 1672, 1735, 3009, 3027, 3029, 3036, 3048, 3070, 3101, 3106, 3108, 3110, 3122, 3139, 3139, 3142, 3151, 3174
Zero-point energy: 612.5 kJ/mol
Entropy at 298.15 K (vibrations below 60 cm^-1 counted as 60): 491.0 J/(mol K)
Rotational constants (GHz): 1.653, 0.492, 0.442

27
CSCC(=O)/C=C\CC(C)C C9H16OS
C -2.267 1.878 1.329
H -0.274 -0.201 -1.879
H 0.655 1.961 1.486
H -2.518 -0.725 1.150
C 1.125 -1.613 -1.046
C -1.843 -0.420 0.361
H 2.115 -0.698 -2.732
H -2.287 2.922 1.024
C 1.659 -0.637 -0.004
H 1.005 -0.581 0.866
H 1.706 -2.396 -2.988
H 1.075 -2.610 -0.595
H 0.055 3.516 2.105
H 0.901 2.394 3.190
H 1.735 0.363 -0.434
H -3.273 1.531 1.557
C -1.289 -1.372 -0.405
H -1.568 -2.396 -0.172
H -0.581 -1.886 -2.322
S -1.317 1.686 2.858
O -0.905 1.570 -0.583
H 2.650 -0.940 0.335
C -1.613 1.039 0.254
C 2.057 -1.675 -2.249
C -0.290 -1.221 -1.504
C 0.222 2.469 2.344
H 3.065 -1.960 -1.948

## CSCC(=O)/C=C/CC1CC1, C9H14OS

Harmonic vibrations (cm^-1): 26, 33, 64, 76, 107, 125, 167, 174, 211, 238, 283, 305, 357, 416, 544, 600, 668, 719, 756, 776, 800, 838, 842, 882, 912, 929, 954, 976, 984, 1007, 1012, 1047, 1057, 1077, 1114, 1141, 1160, 1203, 1223, 1227, 1238, 1274, 1317, 1331, 1361, 1365, 1436, 1454, 1467, 1474, 1476, 1489, 1520, 1684, 1742, 3010, 3044, 3049, 3066, 3136, 3141, 3141, 3147, 3152, 3154, 3160, 3190, 3227, 3241
Zero-point energy: 553.4 kJ/mol
Entropy at 298.15 K (vibrations below 60 cm^-1 counted as 60): 478.6 J/(mol K)
Rotational constants (GHz): 1.762, 0.407, 0.369

25
CSCC(=O)/C=C/CC1CC1 C9H14OS
C -0.796 1.051 -0.510
C 0.223 0.186 -0.505
H 1.228 -3.139 -3.606
C -1.529 1.538 0.700
H 0.136 -4.142 -2.630
H -0.242 -2.429 -2.901
C 0.559 -3.148 -2.748
H -1.116 1.437 -1.472
C -1.101 0.918 2.000
O 0.510 0.162 -2.864
H -2.600 1.381 0.541
C 0.110 1.460 2.703
C 0.892 -0.203 -1.768
H 2.720 -0.848 -0.818
H 0.756 0.769 3.222
H 2.631 -1.156 -2.575
H 0.615 2.295 2.238
H -1.670 2.699 3.187
S 1.472 -2.797 -1.236
H -1.541 1.171 4.166
H -1.257 -0.151 2.076
H -1.404 2.624 0.761
C -1.263 1.702 3.269
H 0.597 -0.239 0.416
C 2.071 -1.139 -1.642